One bond to hydrogen stretched or pressed, computed positions (Å) and forces (eV/Å, ±0.009). Atoms in the order of the SMILES, hydrogens last

molecule,bond,relaxed length (Å),length (Å),"force on H, away from its neighbour (eV/Å)",energy above the relaxed shape (eV)
C#C/C=C(\C)N(C)C,C7–H16,1.097,0.966,6.064,0.349

**C#C/C=C(\C)N(C)C**

atom,x (Å),y (Å),z (Å),Fx (eV/Å),Fy (eV/Å),Fz (eV/Å)
C1,-1.613,-3.434,0.233,0.016,0.059,0.009
C2,-1.280,-2.283,0.407,-0.017,-0.057,-0.016
C3,-0.909,-0.935,0.653,-0.017,-0.005,0.012
C4,-0.136,-0.211,-0.195,0.040,0.040,-0.012
C5,0.435,-0.823,-1.440,-0.023,0.022,-0.012
N6,0.126,1.136,0.002,-0.012,-0.073,-0.181
C7,-0.380,1.740,1.216,-2.519,2.248,-4.611
C8,1.435,1.635,-0.381,0.022,-0.009,0.016
H9,-1.901,-4.443,0.076,-0.001,-0.007,0.001
H10,-1.285,-0.499,1.565,-0.003,0.002,0.007
H11,0.245,-0.184,-2.303,0.007,-0.003,0.016
H12,-0.021,-1.792,-1.613,-0.005,-0.018,0.001
H13,1.512,-0.967,-1.354,0.014,-0.001,0.003
H14,-1.456,1.592,1.283,-0.046,0.069,-0.095
H15,-0.181,2.808,1.181,-0.065,0.034,-0.072
H16,0.031,1.373,2.010,2.600,-2.315,4.965
H17,1.689,1.317,-1.386,0.006,0.000,-0.002
H18,2.224,1.296,0.303,0.003,0.014,-0.020
H19,1.413,2.722,-0.365,-0.002,0.002,-0.008